Calculated interaction energies (isolated molecules, molecules kept rigid in the shapes that they have in contact, zero with the same shapes far apart, ±0.4 kJ/mol)

**N=CBr and thiophene (c1ccsc1), Br···S**

distance (Å): energy (kJ/mol)
3.77: -11
3.97: -16
4.17: -17
4.37: -16
4.57: -15
4.87: -12
5.17: -9
5.67: -6
6.17: -3
7.17: -1
8.17: -1
10.17: 0

**[C-]#[N+]CC(F)F and acetic acid (CC(=O)O), C···H**

1.70: -19
1.90: -34
2.10: -38
2.30: -36
2.50: -32
2.80: -25
3.10: -20
3.60: -13
4.10: -9
5.10: -4
6.10: -2
8.10: -1

**C#CCCCO and OC=O, O···H**

1.34: -14
1.54: -43
1.74: -49
1.94: -46
2.14: -40
2.44: -29
2.74: -21
3.24: -12
3.74: -7
4.74: -3
5.74: -1
7.74: 0

**C=CC/C=C/C and hydrogen chloride (Cl), C···Cl**

3.21: -10
3.41: -17
3.61: -19
3.81: -18
4.01: -16
4.31: -13
4.61: -9
5.11: -6
5.61: -4
6.61: -2
7.61: -1
9.61: 0

**NCCC(=O)F and chlorobenzene (Clc1ccccc1), C···Cl**

3.41: -14
3.61: -24
3.81: -27
4.01: -25
4.21: -23
4.51: -18
4.81: -14
5.31: -9
5.81: -6
6.81: -3
7.81: -2
9.81: -1

**C#CB(O)O and formaldehyde (C=O), H···O**

1.45: -7
1.65: -27
1.85: -32
2.05: -29
2.25: -25
2.55: -18
2.85: -13
3.35: -8
3.85: -5
4.85: -2
5.85: -1
7.85: 0